# Calculated conformers of CN(/C=C\C1CCC1)CB(O)O (isolated molecules, atoms numbered as in the SMILES, hydrogens last, ±0.1 kcal/mol)

conformer: shape | energy above the lowest (kcal/mol)
- 1: C1-N2-C3-C4 61°; C3-C4-C5-C6 148°; C1-N2-C9-B10 -158°; N2-C9-B10-O11 -164°; C9-B10-O11-H27 -177° | 0.00
- 2: C1-N2-C3-C4 61°; C3-C4-C5-C6 148°; C1-N2-C9-B10 -158°; N2-C9-B10-O11 -164°; C9-B10-O11-H27 4° | 2.35
- 3: C1-N2-C3-C4 62°; C3-C4-C5-C6 142°; C1-N2-C9-B10 -168°; N2-C9-B10-O11 -161°; C9-B10-O11-H27 4° | 4.49